Relaxed molecules, calculated positions (Å). Atoms in no particular order

Positions:
C1 -0.069 -1.846 0.638
C2 0.408 -1.900 -0.810
H3 0.008 2.524 2.536
H4 -0.371 -2.345 -1.431
H5 -2.680 -0.269 2.314
C6 0.755 -0.519 -1.303
C7 2.165 1.446 -1.187
C8 -1.378 -1.101 0.811
C9 -1.709 -0.762 2.257
C10 1.861 0.153 -0.781
H11 -0.360 1.917 -3.393
H12 -2.186 -1.701 0.384
H13 -1.759 -1.668 2.860
H14 2.489 -0.341 -0.049
H15 3.026 1.951 -0.772
C16 0.264 1.426 -2.659
H17 -1.625 2.109 1.993
H18 -1.321 -0.181 0.225
C19 -0.039 0.132 -2.246
C20 1.365 2.088 -2.128
H21 1.602 3.092 -2.448
C22 -0.595 1.760 2.051
H23 0.696 -1.391 1.264
H24 -0.898 -0.378 -2.661
H25 1.282 -2.550 -0.863
Cl26 -0.246 -3.523 1.270
S27 -0.484 0.284 3.077
H28 -0.201 1.590 1.050

SMILES: CSCC[C@@H](Cl)Cc1ccccc1


Positions:
C1 0.364 0.685 1.119
C2 -0.759 -0.940 -0.457
H3 -1.156 1.061 -1.196
H4 -0.673 -1.935 -0.892
C5 0.482 -0.627 0.366
H6 -1.638 -0.923 0.186
C7 -1.007 0.057 -1.570
Br8 -2.637 -0.409 -2.511
H9 2.359 0.586 1.649
Cl10 0.353 0.113 -2.711
H11 0.635 -1.420 1.098
H12 1.370 -0.603 -0.267
H13 1.484 1.951 2.254
N14 1.495 1.080 1.755
O15 -0.669 1.326 1.172

SMILES: NC(=O)CC[C@@H](Cl)Br


Positions:
N1 -1.329 -2.735 0.466
C2 -0.133 -0.991 -0.747
H3 0.563 -1.325 -1.495
Br4 0.487 2.791 1.053
H5 -0.331 1.066 -1.248
C6 0.736 0.912 0.606
H7 0.702 0.371 1.546
H8 -1.322 0.565 0.106
C9 -0.343 0.442 -0.356
N10 -0.757 -1.929 -0.102
H11 1.727 0.835 0.173

SMILES: [N-]=[N+]=CCCBr


Positions:
H1 -2.682 2.463 -0.637
H2 -0.425 -1.992 2.258
H3 -0.850 1.033 -2.660
H4 0.388 -3.579 2.478
H5 -0.640 -0.632 -1.149
C6 1.034 -1.347 -0.045
H7 -0.211 3.549 0.788
O8 -1.840 -2.645 -0.063
H9 0.569 -2.956 -1.425
H10 -2.302 0.741 -0.556
C11 2.337 0.324 1.092
S12 -0.726 -3.418 0.405
H13 -1.247 2.751 -2.676
H14 -2.011 1.772 0.846
H15 0.444 2.235 -2.666
C16 -0.193 3.458 -0.298
H17 0.796 3.749 -0.654
C18 0.200 -0.345 -0.530
C19 -0.562 2.047 -0.749
C20 0.759 -2.786 -0.364
O21 -0.722 -4.842 0.231
C22 1.491 1.317 0.608
H23 3.175 0.593 1.720
C24 -1.975 1.732 -0.244
H25 1.689 2.344 0.874
C26 -0.551 2.010 -2.281
H27 -1.388 -3.456 2.614
H28 2.768 -1.779 1.152
H29 1.570 -3.440 -0.048
C30 -0.501 -3.066 2.120
C31 0.406 1.001 -0.210
H32 -0.915 4.166 -0.704
C33 2.112 -1.008 0.773

SMILES: CC(C)(C)c1cccc(CS(C)(=O)=O)c1


Positions:
H1 0.045 0.578 -2.021
C2 1.005 0.157 -0.176
H3 0.454 2.384 1.237
H4 -2.216 -1.226 2.563
N5 1.750 0.832 0.601
C6 1.357 -1.314 -0.307
C7 -1.953 -1.284 1.518
C8 -1.825 -0.191 0.768
H9 -1.317 -1.221 -1.027
H10 1.533 2.818 -0.098
H11 2.175 2.635 1.535
H12 -0.388 1.683 -0.727
C13 1.343 -1.778 -1.692
H14 -1.983 0.782 1.223
C15 1.455 2.241 0.825
H16 -1.808 -2.271 1.096
N17 1.307 -2.119 -2.797
C18 -1.453 -0.195 -0.682
H19 -2.267 0.228 -1.273
H20 0.636 -1.908 0.258
H21 2.341 -1.470 0.129
C22 -0.192 0.638 -0.956

SMILES: C=CCC/C(CC#N)=N\C


Positions:
C1 -2.033 -0.806 -2.368
C2 -0.681 0.441 -4.357
C3 1.687 1.377 3.912
H4 -2.602 -1.338 -1.620
C5 -0.820 -0.199 -2.048
O6 2.604 -1.019 3.546
H7 2.428 1.743 3.209
C8 -0.652 -0.153 1.721
C9 -0.134 0.439 -3.081
H10 -1.313 -0.087 2.573
C11 0.717 -0.289 1.921
C12 -2.493 -0.749 -3.678
H13 -3.429 -1.223 -3.943
C14 -0.285 -0.227 -0.670
C15 1.088 -0.370 -0.444
H16 -2.208 -0.004 0.260
N17 -1.843 -0.139 -4.671
O18 0.293 -0.743 4.439
S19 1.351 -0.324 3.569
H20 1.757 -0.485 -1.285
H21 0.801 0.948 -2.894
C22 1.593 -0.405 0.847
C23 -1.147 -0.123 0.425
H24 2.649 -0.546 1.031
H25 -0.165 0.939 -5.168
H26 0.761 1.941 3.843
H27 2.076 1.403 4.929

SMILES: CS(=O)(=O)c1ccc(-c2ccncc2)cc1


Positions:
C1 -0.157 1.128 1.588
H2 -0.874 -0.865 1.174
O3 0.745 2.015 1.075
N4 0.247 -0.112 -0.480
H5 0.905 1.709 0.167
H6 -1.614 -0.881 -1.155
H7 1.982 -1.281 -0.481
H8 -1.567 0.868 -0.866
C9 0.001 -0.244 0.949
C10 1.020 -1.235 -0.987
C11 -0.995 0.023 -1.236
F12 -1.459 1.584 1.359
H13 0.875 -0.707 1.406
H14 -0.757 0.188 -2.284
H15 0.501 -2.192 -0.848
H16 -0.048 1.095 2.670
H17 1.197 -1.096 -2.052

SMILES: CN(C)C[C@@H](O)F


Positions:
C1 0.388 1.062 1.858
H2 -0.457 0.624 2.373
C3 1.699 1.356 -0.131
S4 -1.824 -2.488 -0.253
C5 2.518 2.259 0.533
C6 -0.207 -0.253 -0.194
C7 -0.796 -3.909 0.140
Cl8 3.259 3.699 2.693
C9 2.256 2.561 1.862
H10 -1.361 -4.792 -0.154
H11 0.269 -0.645 -2.291
C12 1.191 1.973 2.531
H13 3.348 2.731 0.028
C14 0.633 0.732 0.523
H15 -0.578 -1.446 1.535
H16 -0.980 2.057 -1.480
H17 -0.611 -3.923 1.212
H18 -2.600 0.158 -1.498
H19 -0.392 1.592 -3.140
H20 1.895 1.131 -1.170
O21 -2.999 -2.567 0.651
H22 0.989 2.235 3.560
C23 -0.733 -1.294 0.472
C24 -0.404 -0.072 -1.665
H25 0.135 -3.848 -0.420
H26 -2.031 -0.339 -3.155
C27 -1.791 0.130 -2.213
C28 -0.817 1.271 -2.203

SMILES: C[S@@](=O)/C=C(/c1ccc(Cl)cc1)C1CC1